**Bond strengths of CC(=O)NN1CC(S)CC1=O, calculated (isolated molecules, 298.15 K, from a machine-learned potential, ±2 kJ/mol)**

bond	radicals formed	bond dissociation enthalpy (kJ/mol)
C-C	[CH3] + O=[C]NN1CC(S)CC1=O	377.3
C-N	C[C]=O + [NH]N1CC(S)CC1=O	315.4
N-N	CC([NH])=O + O=C1CC(S)C[N]1	344.6
C-S	CC(=O)NN1C[CH]CC1=O + [SH]	303.3
C-H	[CH2]C(=O)NN1CC(S)CC1=O + [H]	414.6
N-H	CC(=O)[N]N1CC(S)CC1=O + [H]	382.9
C-H	CC(=O)NN1[CH]C(S)CC1=O + [H]	386.6
C-H	CC(=O)NN1C[C](S)CC1=O + [H]	388.8
S-H	CC(=O)NN1CC([S])CC1=O + [H]	366.5
C-H	CC(=O)NN1CC(S)[CH]C1=O + [H]	393.7